Calculated reaction enthalpies from bond strengths (gas phase, 298.15 K, bond dissociation enthalpies in kJ/mol, ±2 kJ/mol)

OCc1ccc(S)nc1 + OO -> O + OC(O)c1ccc(S)nc1; broken H-C in OCc1ccc(S)nc1 347, O-O in OO 210; formed H-O in O 496, C-O in OC(O)c1ccc(S)nc1 363; ΔH 557 - 859 = -302 kJ/mol

CCc1ccccc1N + F -> CCc1cc(F)ccc1N + [H][H]; broken C-H in CCc1ccccc1N 475, F-H in F 570; formed C-F in CCc1cc(F)ccc1N 529, H-H in [H][H] 435; ΔH 1045 - 964 = 81 kJ/mol